Calculated bonds broken and formed (gas phase, 298.15 K, bond dissociation enthalpies in kcal/mol, ±0.6 kcal/mol)

CC(=O)C(N)C(=O)OCCl + O → CC(=O)O + NCC(=O)OCCl
Broken: C-C in CC(=O)C(N)C(=O)OCCl 63.5, O-H in O 118.6
Formed: C-O in CC(=O)O 109.3, C-H in NCC(=O)OCCl 79.7
ΔH = 182.1 - 189.0 = -6.9 kcal/mol

CC(=O)Oc1ccc2ccc(CO)nc2c1 + O → OCO + CC(=O)Oc1ccc2cccnc2c1
Broken: C-C in CC(=O)Oc1ccc2ccc(CO)nc2c1 97.6, O-H in O 118.6
Formed: C-O in OCO 98.7, C-H in CC(=O)Oc1ccc2cccnc2c1 106.3
ΔH = 216.2 - 205.0 = 11.2 kcal/mol

c1nc2c([nH]1)SCCC2 + ClCl → ClC1CSc2[nH]cnc2C1 + Cl
Broken: C-H in c1nc2c([nH]1)SCCC2 98.1, Cl-Cl in ClCl 57.8
Formed: C-Cl in ClC1CSc2[nH]cnc2C1 83.6, H-Cl in Cl 103.0
ΔH = 155.9 - 186.6 = -30.7 kcal/mol

CC1(C(N)=Cc2nnc[nH]2)CCNC1N(O)C(=O)O + Br → Brc1nnc[nH]1 + C=C(N)C1(C)CCNC1N(O)C(=O)O
Broken: C-C in CC1(C(N)=Cc2nnc[nH]2)CCNC1N(O)C(=O)O 133.4, Br-H in Br 87.2
Formed: C-Br in Brc1nnc[nH]1 84.4, C-H in C=C(N)C1(C)CCNC1N(O)C(=O)O 110.4
ΔH = 220.6 - 194.8 = 25.8 kcal/mol